**Conformers, computed (isolated molecules, atoms numbered as in the SMILES, hydrogens last, ±0.1 kcal/mol)**

NCc1c[nH]c2cc(O)ccc12

| conformer | shape | ΔE (kcal/mol) |
| --- | --- | --- |
| 1 | H13-N1-C2-C3 -57°; N1-C2-C3-C4 107°; C7-C8-O9-H20 179° | 0.00 |
| 2 | H13-N1-C2-C3 -178°; N1-C2-C3-C4 126°; C7-C8-O9-H20 0° | 0.37 |

C=CCC[C@@H]([SiH3])C=C

| conformer | shape | ΔE (kcal/mol) |
| --- | --- | --- |
| 1 | C1-C2-C3-C4 117°; C2-C3-C4-C5 -65°; C3-C4-C5-Si6 173°; C4-C5-C7-C8 130° | 0.00 |
| 2 | C1-C2-C3-C4 117°; C2-C3-C4-C5 178°; C3-C4-C5-Si6 174°; C4-C5-C7-C8 131° | 0.54 |
| 3 | C1-C2-C3-C4 -122°; C2-C3-C4-C5 61°; C3-C4-C5-Si6 66°; C4-C5-C7-C8 -15° | 0.72 |
| 4 | C1-C2-C3-C4 -111°; C2-C3-C4-C5 -60°; C3-C4-C5-Si6 -180°; C4-C5-C7-C8 131° | 0.76 |
| 5 | C1-C2-C3-C4 -11°; C2-C3-C4-C5 -72°; C3-C4-C5-Si6 173°; C4-C5-C7-C8 129° | 1.17 |

Nc1ccc(-c2ccc(-c3ccco3)[nH]2)cc1

| conformer | shape | ΔE (kcal/mol) |
| --- | --- | --- |
| 1 | H18-N1-C2-C3 -155°; C4-C5-C6-C7 153°; C8-C9-C10-C11 -1° | 0.00 |
| 2 | H18-N1-C2-C3 -27°; C4-C5-C6-C7 27°; C8-C9-C10-C11 180° | 1.10 |

CP(C)COC(=O)c1ncco1

| conformer | shape | ΔE (kcal/mol) |
| --- | --- | --- |
| 1 | C1-P2-C4-O5 -50°; P2-C4-O5-C6 102°; C4-O5-C6-O7 5°; O5-C6-C8-N9 7° | 0.00 |
| 2 | C1-P2-C4-O5 -51°; P2-C4-O5-C6 176°; C4-O5-C6-O7 0°; O5-C6-C8-N9 -2° | 0.22 |
| 3 | C1-P2-C4-O5 51°; P2-C4-O5-C6 101°; C4-O5-C6-O7 2°; O5-C6-C8-N9 -179° | 0.87 |
| 4 | C1-P2-C4-O5 -51°; P2-C4-O5-C6 -180°; C4-O5-C6-O7 0°; O5-C6-C8-N9 180° | 1.28 |
| 5 | C1-P2-C4-O5 171°; P2-C4-O5-C6 177°; C4-O5-C6-O7 -2°; O5-C6-C8-N9 -2° | 2.02 |

O=C1NC(=O)[C@@H](CF)[C@H]1[C@@H]1CO1

| conformer | shape | ΔE (kcal/mol) |
| --- | --- | --- |
| 1 | C4-C6-C7-F8 -172°; C6-C9-C10-C11 141° | 0.00 |
| 2 | C4-C6-C7-F8 62°; C6-C9-C10-C11 -78° | 2.68 |
| 3 | C4-C6-C7-F8 61°; C6-C9-C10-C11 155° | 2.94 |
| 4 | C4-C6-C7-F8 -172°; C6-C9-C10-C11 -91° | 3.47 |
| 5 | C4-C6-C7-F8 50°; C6-C9-C10-C11 149° | 3.62 |

O=C1NC(=O)[C@@H](CF)[C@H]1[C@H]1CO1

| conformer | shape | ΔE (kcal/mol) |
| --- | --- | --- |
| 1 | C4-C6-C7-F8 58°; C6-C9-C10-C11 -140° | 0.00 |
| 2 | C4-C6-C7-F8 -163°; C6-C9-C10-C11 -154° | 2.86 |
| 3 | C4-C6-C7-F8 -175°; C6-C9-C10-C11 -158° | 3.06 |
| 4 | C4-C6-C7-F8 -170°; C6-C9-C10-C11 -43° | 3.45 |
| 5 | C4-C6-C7-F8 -66°; C6-C9-C10-C11 -141° | 4.06 |